Electron affinities of radicals, computed (isolated molecules, 298.15 K, machine-learned potential, ±2 kJ/mol)

| radical | anion | electron affinity (kJ/mol) |
| --- | --- | --- |
| COC1CCC[C](C(C)=O)C1 | COC1CCC[C-](C(C)=O)C1 | 160 |
| [CH2]C(=O)C1CCCC(OC)C1 | [CH2-]C(=O)C1CCCC(OC)C1 | 191 |
| COC1CCC[C](C(=O)OO)C1 | COC1CCC[C-](C(=O)OO)C1 | 200 |
| COC1CCCC(C(=O)O[O])C1 | COC1CCCC(C(=O)O[O-])C1 | 223 |